**Calculated reaction enthalpies from bond strengths (gas phase, 298.15 K, bond dissociation enthalpies in kJ/mol, from a machine-learned potential, ±2 kJ/mol)**

C=CC1CCC(=O)C(Cc2ccccc2)C1 + Br (hydrogen bromide) -> C=CBr + O=C1CCCCC1Cc1ccccc1: ΔH 33 kJ/mol
  broken: C-C in C=CC1CCC(=O)C(Cc2ccccc2)C1 418, Br-H in Br (hydrogen bromide) 365
  formed: C-Br in C=CBr 334, C-H in O=C1CCCCC1Cc1ccccc1 416

C=CC1CCC(=O)C(N)C1 + ClCl (chlorine) -> C=CCl (vinyl chloride) + NC1CC(Cl)CCC1=O: ΔH -94 kJ/mol
  broken: C-C in C=CC1CCC(=O)C(N)C1 417, Cl-Cl in ClCl (chlorine) 242
  formed: C-Cl in C=CCl (vinyl chloride) 396, C-Cl in NC1CC(Cl)CCC1=O 357

C=CC1CCC(=O)C(c2ccccc2)C1 + CCl (chloromethane) -> C=CC (propene) + O=C1CCC(Cl)CC1c1ccccc1: ΔH -14 kJ/mol
  broken: C-C in C=CC1CCC(=O)C(c2ccccc2)C1 418, C-Cl in CCl (chloromethane) 350
  formed: C-C in C=CC (propene) 423, C-Cl in O=C1CCC(Cl)CC1c1ccccc1 359

C=CC1CCC(=O)CC1 + ClCl (chlorine) -> C=CC1(Cl)CCC(=O)CC1 + Cl (hydrogen chloride): ΔH -133 kJ/mol
  broken: C-H in C=CC1CCC(=O)CC1 352, Cl-Cl in ClCl (chlorine) 242
  formed: C-Cl in C=CC1(Cl)CCC(=O)CC1 296, H-Cl in Cl (hydrogen chloride) 431